Heats of reaction (calculated, gas phase, 298.15 K, machine-learned potential, ±2 kJ/mol)

reaction: type, reaction enthalpy (kJ/mol), ΔG (kJ/mol)
CCBr (bromoethane) + CO (methanol) → OCCBr + C (methane): reverse of the exchange of groups with methane, -26.5, -17.7
C=CO (vinyl alcohol) + Br (hydrogen bromide) → OCCBr: reverse of the loss of hydrogen bromide, -56.3, -12.9
OCC(Cl)Br + Cl (hydrogen chloride) → OCCBr + ClCl (chlorine): reverse of the chlorination of a saturated carbon, 110.7, 108.6
OC(Cl)CBr + Cl (hydrogen chloride) → OCCBr + ClCl (chlorine): reverse of the chlorination of a saturated carbon, 133.9, 130.9
NCCO (ethanolamine) + Br (hydrogen bromide) → OCCBr + N (ammonia): reverse of the exchange of bromine for amino, -18.0, -21.1
C=CBr + O (water) → OCCBr: reverse of the loss of water, -49.6, -3.3
CBr (bromomethane) + CCO (ethanol) → OCCBr + C (methane): reverse of the exchange of groups with methane, -20.9, -14.6
O=CCBr + [H][H] (hydrogen) → OCCBr: reverse of the loss of hydrogen from the alcohol, -87.0, -48.5
OC(Cl)CC1CCC1 + Cl (hydrogen chloride) → OCCC1CCC1 ((2-hydroxyethyl)cyclobutane) + ClCl (chlorine): reverse of the chlorination of a saturated carbon, 147.1, 143.6
C=CC1CCC1 (vinylcyclobutane) + O (water) → OCCC1CCC1 ((2-hydroxyethyl)cyclobutane): reverse of the loss of water, -33.7, 11.9
CCC1CCC1 (ethylcyclobutane) + CO (methanol) → OCCC1CCC1 ((2-hydroxyethyl)cyclobutane) + C (methane): reverse of the exchange of groups with methane, -23.1, -15.7
OCC(Cl)C1CCC1 + Cl (hydrogen chloride) → OCCC1CCC1 ((2-hydroxyethyl)cyclobutane) + ClCl (chlorine): reverse of the chlorination of a saturated carbon, 140.1, 136.2
O=CCC1CCC1 + [H][H] (hydrogen) → OCCC1CCC1 ((2-hydroxyethyl)cyclobutane): reverse of the loss of hydrogen from the alcohol, -68.4, -32.6
CC1CCC1 (methylcyclobutane) + CCO (ethanol) → OCCC1CCC1 ((2-hydroxyethyl)cyclobutane) + C (methane): reverse of the exchange of groups with methane, -11.2, -3.4
CCCCCCO → OCCC1CCC1 ((2-hydroxyethyl)cyclobutane) + [H][H] (hydrogen): reverse of the opening of the four-membered ring with hydrogen, 141.2, 112.5
CCC(C)CCO → OCCC1CCC1 ((2-hydroxyethyl)cyclobutane) + [H][H] (hydrogen): reverse of the opening of the four-membered ring with hydrogen, 143.3, 112.4
CC1CO1 (methyloxirane) + CCCO (1-propanol) → OCCCC1CO1 + C (methane): reverse of the exchange of groups with methane, -20.4, -7.4
OCCCC1OC1Cl + Cl (hydrogen chloride) → OCCCC1CO1 + ClCl (chlorine): reverse of the chlorination of a saturated carbon, 124.4, 124.7
O=CCCC1CO1 + [H][H] (hydrogen) → OCCCC1CO1: reverse of the loss of hydrogen from the alcohol, -75.2, -35.0
C=CCC1CO1 (allyloxirane) + O (water) → OCCCC1CO1: reverse of the loss of water, -44.8, 6.1
OCC(Cl)CC1CO1 + Cl (hydrogen chloride) → OCCCC1CO1 + ClCl (chlorine): reverse of the chlorination of a saturated carbon, 127.5, 126.7
CCC1CO1 (ethyloxirane) + CCO (ethanol) → OCCCC1CO1 + C (methane): reverse of the exchange of groups with methane, -19.6, -6.6
OCCCC(O)CO → OCCCC1CO1 + O (water): reverse of the opening of the epoxide with water, 87.5, 42.4